Reaction energies, computed (isolated molecules, 298.15 K, ±1.8 to 5 kJ/mol)

{"reaction": "CNC(=O)CC1CO1 + chlorine (ClCl) ⇌ O=C(CC1CO1)NCCl + hydrogen chloride (Cl)", "heat_of_reaction_kj_per_mol": -124.8}
{"reaction": "CNC(=O)CC1CO1 + water (O) ⇌ CNC(=O)CC(O)CO", "heat_of_reaction_kj_per_mol": -105.6}
{"reaction": "CNC(=O)CC1CO1 + methane (C) ⇌ methyloxirane (CC1CO1) + N-methylacetamide (CNC(C)=O)", "heat_of_reaction_kj_per_mol": 14.9}
{"reaction": "CNC(=O)CC1CO1 + methane (C) ⇌ ethyloxirane (CCC1CO1) + CNC=O", "heat_of_reaction_kj_per_mol": 39.8}
{"reaction": "CNC(=O)CC1CO1 + water (O) ⇌ methylamine (CN) + carboxymethyloxirane (O=C(O)CC1CO1)", "heat_of_reaction_kj_per_mol": 35.0}
{"reaction": "CNC(=O)CC1CO1 + chlorine (ClCl) ⇌ CNC(=O)CC1(Cl)CO1 + hydrogen chloride (Cl)", "heat_of_reaction_kj_per_mol": -126.7}
{"reaction": "C=Cc1c(C)cccc1O + hydrogen chloride (Cl) ⇌ Cc1cccc(O)c1C(C)Cl", "heat_of_reaction_kj_per_mol": -60.7}
{"reaction": "C=Cc1c(C)cccc1O + 1,3-butadiene (C=CC=C) ⇌ Cc1cccc(O)c1C1CC=CCC1", "heat_of_reaction_kj_per_mol": -149.0}
{"reaction": "C=Cc1c(C)cccc1O + chlorine (ClCl) ⇌ C=Cc1c(O)ccc(Cl)c1C + hydrogen chloride (Cl)", "heat_of_reaction_kj_per_mol": -119.9}
{"reaction": "C=Cc1c(C)cccc1O + bromine (BrBr) ⇌ Cc1cccc(O)c1C(Br)CBr", "heat_of_reaction_kj_per_mol": -112.6}
{"reaction": "C=Cc1c(C)cccc1O + nitric acid (O[N+](=O)[O-]) ⇌ C=Cc1c(C)cc([N+](=O)[O-])cc1O + water (O)", "heat_of_reaction_kj_per_mol": -128.3}
{"reaction": "C=Cc1c(C)cccc1O + chlorine (ClCl) ⇌ C=Cc1c(O)cccc1CCl + hydrogen chloride (Cl)", "heat_of_reaction_kj_per_mol": -115.4}
{"reaction": "C=Cc1c(C)cccc1O + hydrogen ([H][H]) ⇌ CCc1c(C)cccc1O", "heat_of_reaction_kj_per_mol": -118.7}
{"reaction": "C=Cc1c(C)cccc1O + water (O) ⇌ Cc1cccc(O)c1CCO", "heat_of_reaction_kj_per_mol": -39.7}
{"reaction": "COCC=C=CF + hydrogen bromide (Br) ⇌ COCCC(Br)=CF", "heat_of_reaction_kj_per_mol": -128.3}
{"reaction": "COCC=C=CF + chlorine (ClCl) ⇌ FC=C=CCOCCl + hydrogen chloride (Cl)", "heat_of_reaction_kj_per_mol": -133.2}
{"reaction": "COCC=C=CF + chlorine (ClCl) ⇌ COC(Cl)C=C=CF + hydrogen chloride (Cl)", "heat_of_reaction_kj_per_mol": -138.2}
{"reaction": "COCC=C=CF + bromine (BrBr) ⇌ COCC(Br)C(Br)=CF", "heat_of_reaction_kj_per_mol": -172.7}
{"reaction": "COCC=C=CF + methane (C) ⇌ C=C=CF + CCOC", "heat_of_reaction_kj_per_mol": 13.9}
{"reaction": "COCC=C=CF + methane (C) ⇌ CC=C=CF + dimethyl ether (COC)", "heat_of_reaction_kj_per_mol": 16.2}
{"reaction": "COCC=C=CF + water (O) ⇌ COCC(O)C=CF", "heat_of_reaction_kj_per_mol": -113.8}
{"reaction": "COCC=C=CF + water (O) ⇌ COCC=CC(O)F", "heat_of_reaction_kj_per_mol": -140.1}
{"reaction": "C=CC(NC=CCCl)c1ccc(C(F)(F)F)cc1 + bromine (BrBr) ⇌ C=CC(NC(Br)C(Br)CCl)c1ccc(C(F)(F)F)cc1", "heat_of_reaction_kj_per_mol": -125.7}
{"reaction": "C=CC(NC=CCCl)c1ccc(C(F)(F)F)cc1 + nitric acid (O[N+](=O)[O-]) ⇌ C=CC(NC=CCCl)c1ccc(C(F)(F)F)c([N+](=O)[O-])c1 + water (O)", "heat_of_reaction_kj_per_mol": -88.8}
{"reaction": "C=CC(NC=CCCl)c1ccc(C(F)(F)F)cc1 + hydrogen ([H][H]) ⇌ C=CC(NCCCCl)c1ccc(C(F)(F)F)cc1", "heat_of_reaction_kj_per_mol": -99.1}
{"reaction": "C=CC(NC=CCCl)c1ccc(C(F)(F)F)cc1 + 1,3-butadiene (C=CC=C) ⇌ FC(F)(F)c1ccc(C(NC=CCCl)C2CC=CCC2)cc1", "heat_of_reaction_kj_per_mol": -169.1}
{"reaction": "C=CC(NC=CCCl)c1ccc(C(F)(F)F)cc1 + hydrogen bromide (Br) ⇌ C=CC(NCC(Br)CCl)c1ccc(C(F)(F)F)cc1", "heat_of_reaction_kj_per_mol": -48.0}
{"reaction": "C=CC(NC=CCCl)c1ccc(C(F)(F)F)cc1 + chlorine (ClCl) ⇌ C=CC(NC=CCCl)c1ccc(C(F)(F)F)c(Cl)c1 + hydrogen chloride (Cl)", "heat_of_reaction_kj_per_mol": -107.3}
{"reaction": "C=CC(NC=CCCl)c1ccc(C(F)(F)F)cc1 + water (O) ⇌ C=CC(NC=CCO)c1ccc(C(F)(F)F)cc1 + hydrogen chloride (Cl)", "heat_of_reaction_kj_per_mol": 26.0}
{"reaction": "C=CC(NC=CCCl)c1ccc(C(F)(F)F)cc1 + hydrogen ([H][H]) ⇌ CCC(NC=CCCl)c1ccc(C(F)(F)F)cc1", "heat_of_reaction_kj_per_mol": -130.3}
{"reaction": "C=CCC(=NO)c1ccc(Cl)cc1 + hydrogen bromide (Br) ⇌ ON=C(CCCBr)c1ccc(Cl)cc1", "heat_of_reaction_kj_per_mol": -74.9}
{"reaction": "C=CCC(=NO)c1ccc(Cl)cc1 + hydrogen chloride (Cl) ⇌ CC(Cl)CC(=NO)c1ccc(Cl)cc1", "heat_of_reaction_kj_per_mol": -73.6}
{"reaction": "C=CCC(=NO)c1ccc(Cl)cc1 + methane (C) ⇌ propene (C=CC) + CC(=NO)c1ccc(Cl)cc1", "heat_of_reaction_kj_per_mol": 8.3}
{"reaction": "C=CCC(=NO)c1ccc(Cl)cc1 + methane (C) ⇌ 1-butene (C=CCC) + ON=Cc1ccc(Cl)cc1", "heat_of_reaction_kj_per_mol": 24.8}
{"reaction": "C=CCC(=NO)c1ccc(Cl)cc1 + bromine (BrBr) ⇌ ON=C(CC(Br)CBr)c1ccc(Cl)cc1", "heat_of_reaction_kj_per_mol": -118.1}
{"reaction": "C=CCC(=NO)c1ccc(Cl)cc1 + hydrogen ([H][H]) ⇌ C=CCC(NO)c1ccc(Cl)cc1", "heat_of_reaction_kj_per_mol": -52.5}
{"reaction": "C=CCC(=NO)c1ccc(Cl)cc1 + hydrogen ([H][H]) ⇌ CCCC(=NO)c1ccc(Cl)cc1", "heat_of_reaction_kj_per_mol": -127.4}
{"reaction": "C=CCC(=NO)c1ccc(Cl)cc1 + water (O) ⇌ OCCCC(=NO)c1ccc(Cl)cc1", "heat_of_reaction_kj_per_mol": -45.0}
{"reaction": "CS(=O)(=O)c1cncc(S(C)(=O)=O)c1 + nitric acid (O[N+](=O)[O-]) ⇌ CS(=O)(=O)c1cncc(S(C)(=O)=O)c1[N+](=O)[O-] + water (O)", "heat_of_reaction_kj_per_mol": -74.8}
{"reaction": "CS(=O)(=O)c1cncc(S(C)(=O)=O)c1 + nitric acid (O[N+](=O)[O-]) ⇌ CS(=O)(=O)c1cnc([N+](=O)[O-])c(S(C)(=O)=O)c1 + water (O)", "heat_of_reaction_kj_per_mol": -90.7}
{"reaction": "CS(=O)(=O)c1cncc(S(C)(=O)=O)c1 + chlorine (ClCl) ⇌ CS(=O)(=O)c1cnc(Cl)c(S(C)(=O)=O)c1 + hydrogen chloride (Cl)", "heat_of_reaction_kj_per_mol": -112.9}
{"reaction": "CS(=O)(=O)c1cncc(S(C)(=O)=O)c1 + chlorine (ClCl) ⇌ CS(=O)(=O)c1cncc(S(=O)(=O)CCl)c1 + hydrogen chloride (Cl)", "heat_of_reaction_kj_per_mol": -94.9}
{"reaction": "CS(=O)(=O)c1cncc(S(C)(=O)=O)c1 + chlorine (ClCl) ⇌ CS(=O)(=O)c1cncc(S(C)(=O)=O)c1Cl + hydrogen chloride (Cl)", "heat_of_reaction_kj_per_mol": -93.4}
{"reaction": "CC(C)COc1cccc(O)c1 + chlorine (ClCl) ⇌ CC(C)C(Cl)Oc1cccc(O)c1 + hydrogen chloride (Cl)", "heat_of_reaction_kj_per_mol": -134.8}
{"reaction": "CC(C)COc1cccc(O)c1 + chlorine (ClCl) ⇌ CC(C)COc1cc(O)cc(Cl)c1 + hydrogen chloride (Cl)", "heat_of_reaction_kj_per_mol": -122.7}
{"reaction": "CC(C)COc1cccc(O)c1 + nitric acid (O[N+](=O)[O-]) ⇌ CC(C)COc1ccc([N+](=O)[O-])c(O)c1 + water (O)", "heat_of_reaction_kj_per_mol": -150.5}
{"reaction": "CC(C)COc1cccc(O)c1 + chlorine (ClCl) ⇌ CC(C)(Cl)COc1cccc(O)c1 + hydrogen chloride (Cl)", "heat_of_reaction_kj_per_mol": -137.6}
{"reaction": "CC(C)COc1cccc(O)c1 + chlorine (ClCl) ⇌ CC(C)COc1cccc(O)c1Cl + hydrogen chloride (Cl)", "heat_of_reaction_kj_per_mol": -123.2}
{"reaction": "CC(C)COc1cccc(O)c1 + methane (C) ⇌ ethane (CC) + CCCOc1cccc(O)c1", "heat_of_reaction_kj_per_mol": 18.9}
{"reaction": "CC(C)COc1cccc(O)c1 + methane (C) ⇌ isobutane (CC(C)C) + COc1cccc(O)c1", "heat_of_reaction_kj_per_mol": 24.7}
{"reaction": "CC(C)COc1cccc(O)c1 + nitric acid (O[N+](=O)[O-]) ⇌ CC(C)COc1cc(O)cc([N+](=O)[O-])c1 + water (O)", "heat_of_reaction_kj_per_mol": -128.5}
{"reaction": "CC(C)c1ccc(N)cc1Cc1ccccc1 + chlorine (ClCl) ⇌ CC(CCl)c1ccc(N)cc1Cc1ccccc1 + hydrogen chloride (Cl)", "heat_of_reaction_kj_per_mol": -126.0}
{"reaction": "CC(C)c1ccc(N)cc1Cc1ccccc1 + nitric acid (O[N+](=O)[O-]) ⇌ CC(C)c1cc([N+](=O)[O-])c(N)cc1Cc1ccccc1 + water (O)", "heat_of_reaction_kj_per_mol": -139.9}
{"reaction": "CC(C)c1ccc(N)cc1Cc1ccccc1 + methane (C) ⇌ Cc1cc(N)ccc1C(C)C + toluene (Cc1ccccc1)", "heat_of_reaction_kj_per_mol": 16.5}
{"reaction": "CC(C)c1ccc(N)cc1Cc1ccccc1 + chlorine (ClCl) ⇌ CC(C)c1ccc(N)cc1Cc1ccccc1Cl + hydrogen chloride (Cl)", "heat_of_reaction_kj_per_mol": -125.5}
{"reaction": "CC(C)c1ccc(N)cc1Cc1ccccc1 + chlorine (ClCl) ⇌ CC(C)c1cc(Cl)c(N)cc1Cc1ccccc1 + hydrogen chloride (Cl)", "heat_of_reaction_kj_per_mol": -129.6}
{"reaction": "CC(C)c1ccc(N)cc1Cc1ccccc1 + chlorine (ClCl) ⇌ CC(C)c1ccc(N)cc1C(Cl)c1ccccc1 + hydrogen chloride (Cl)", "heat_of_reaction_kj_per_mol": -116.6}
{"reaction": "CC(C)c1ccc(N)cc1Cc1ccccc1 + nitric acid (O[N+](=O)[O-]) ⇌ CC(C)c1ccc(N)cc1Cc1ccc([N+](=O)[O-])cc1 + water (O)", "heat_of_reaction_kj_per_mol": -130.8}
{"reaction": "N#Cc1ncccc1[N+](=O)[O-] + chlorine (ClCl) ⇌ N#Cc1nc(Cl)ccc1[N+](=O)[O-] + hydrogen chloride (Cl)", "heat_of_reaction_kj_per_mol": -120.0}
{"reaction": "N#Cc1ncccc1[N+](=O)[O-] + methane (C) ⇌ hydrogen cyanide (C#N) + Cc1ncccc1[N+](=O)[O-]", "heat_of_reaction_kj_per_mol": -4.0}
{"reaction": "N#Cc1ncccc1[N+](=O)[O-] + 3 hydrogen ([H][H]) ⇌ N#Cc1ncccc1N + 2 water (O)", "heat_of_reaction_kj_per_mol": -506.7}
{"reaction": "N#Cc1ncccc1[N+](=O)[O-] + nitric acid (O[N+](=O)[O-]) ⇌ N#Cc1nccc([N+](=O)[O-])c1[N+](=O)[O-] + water (O)", "heat_of_reaction_kj_per_mol": -71.7}
{"reaction": "N#Cc1ncccc1[N+](=O)[O-] + water (O) ⇌ NC(=O)c1ncccc1[N+](=O)[O-]", "heat_of_reaction_kj_per_mol": -96.9}
{"reaction": "N#Cc1ncccc1[N+](=O)[O-] + chlorine (ClCl) ⇌ N#Cc1ncc(Cl)cc1[N+](=O)[O-] + hydrogen chloride (Cl)", "heat_of_reaction_kj_per_mol": -110.9}
{"reaction": "N#Cc1ncccc1[N+](=O)[O-] + nitric acid (O[N+](=O)[O-]) ⇌ N#Cc1ncc([N+](=O)[O-])cc1[N+](=O)[O-] + water (O)", "heat_of_reaction_kj_per_mol": -96.7}
{"reaction": "CC1CC=CCC1 + chlorine (ClCl) ⇌ CC1CCC=CC1Cl + hydrogen chloride (Cl)", "heat_of_reaction_kj_per_mol": -130.1}
{"reaction": "CC1CC=CCC1 + bromine (BrBr) ⇌ CC1CCC(Br)C(Br)C1", "heat_of_reaction_kj_per_mol": -125.7}
{"reaction": "CC1CC=CCC1 + water (O) ⇌ CC1CCC(O)CC1", "heat_of_reaction_kj_per_mol": -44.2}
{"reaction": "CC1CC=CCC1 + hydrogen chloride (Cl) ⇌ CC1CCC(Cl)CC1", "heat_of_reaction_kj_per_mol": -69.3}
{"reaction": "CC1CC=CCC1 + chlorine (ClCl) ⇌ CC1(Cl)CC=CCC1 + hydrogen chloride (Cl)", "heat_of_reaction_kj_per_mol": -140.8}
{"reaction": "CC1CC=CCC1 + water (O) ⇌ CC1CCCC(O)C1", "heat_of_reaction_kj_per_mol": -44.1}
{"reaction": "CC1CC=CCC1 + hydrogen bromide (Br) ⇌ CC1CCC(Br)CC1", "heat_of_reaction_kj_per_mol": -77.2}
{"reaction": "CC1CC=CCC1 + hydrogen chloride (Cl) ⇌ CC1CCCC(Cl)C1", "heat_of_reaction_kj_per_mol": -69.3}
{"reaction": "COCCC=N + chlorine (ClCl) ⇌ COCC(Cl)C=N + hydrogen chloride (Cl)", "heat_of_reaction_kj_per_mol": -118.6}
{"reaction": "COCCC=N + methane (C) ⇌ CCC=N + dimethyl ether (COC)", "heat_of_reaction_kj_per_mol": 24.1}
{"reaction": "COCCC=N + chlorine (ClCl) ⇌ COC(Cl)CC=N + hydrogen chloride (Cl)", "heat_of_reaction_kj_per_mol": -143.1}
{"reaction": "COCCC=N + hydrogen ([H][H]) ⇌ COCCCN", "heat_of_reaction_kj_per_mol": -94.1}
{"reaction": "COCCC=N + methane (C) ⇌ CC=N + CCOC", "heat_of_reaction_kj_per_mol": 10.5}
{"reaction": "C=CC(OC#N)B(O)O + chlorine (ClCl) ⇌ C=CC(Cl)(OC#N)B(O)O + hydrogen chloride (Cl)", "heat_of_reaction_kj_per_mol": -114.4}
{"reaction": "C=CC(OC#N)B(O)O + water (O) ⇌ N#COC(CCO)B(O)O", "heat_of_reaction_kj_per_mol": -50.9}
{"reaction": "C=CC(OC#N)B(O)O + bromine (BrBr) ⇌ N#COC(B(O)O)C(Br)CBr", "heat_of_reaction_kj_per_mol": -119.1}
{"reaction": "C=CC(OC#N)B(O)O + hydrogen chloride (Cl) ⇌ CC(Cl)C(OC#N)B(O)O", "heat_of_reaction_kj_per_mol": -71.4}
{"reaction": "C=CC(OC#N)B(O)O + hydrogen bromide (Br) ⇌ N#COC(CCBr)B(O)O", "heat_of_reaction_kj_per_mol": -76.9}
{"reaction": "C=CC(OC#N)B(O)O + water (O) ⇌ C=CC(OC(N)=O)B(O)O", "heat_of_reaction_kj_per_mol": -170.3}
{"reaction": "C=CC(OC#N)B(O)O + hydrogen chloride (Cl) ⇌ N#COC(CCCl)B(O)O", "heat_of_reaction_kj_per_mol": -65.9}
{"reaction": "C=CC(OC#N)B(O)O + methane (C) ⇌ ethylene (C=C) + CC(OC#N)B(O)O", "heat_of_reaction_kj_per_mol": 13.1}